Computed tautomers (gas phase, 298.15 K, machine-learned potential, ±0.7 kcal/mol)

| tautomer A | tautomer B | ΔH (A to B) (kcal/mol) | ΔG (A to B) (kcal/mol) |
| --- | --- | --- | --- |
| C=C(O)c1c(C)cccc1[N+](=O)[O-] | CC(=O)c1c(C)cccc1[N+](=O)[O-] | -11.5 | -11.8 |
| C#CC1(C(C)=C2C=NC=CN2)CCCC(NO)C1 | C#CC1(C(C)c2cnccn2)CCCC(NO)C1 | -23.5 | -23.1 |